## Computed heats of reaction (gas phase, 298.15 K, ±2 kJ/mol)

{"reaction": "CSC(CO)CCCl = C=C(CCCl)SC + O", "reaction_enthalpy_kj_per_mol": 31.9, "gibbs_energy_of_reaction_kj_per_mol": -14.5}
{"reaction": "CSCC(O)CO + ClCl = OCC(O)CSCCl + Cl", "reaction_enthalpy_kj_per_mol": -109.9, "gibbs_energy_of_reaction_kj_per_mol": -108.1}
{"reaction": "CSCCCO + C = CCCO + CSC", "reaction_enthalpy_kj_per_mol": 19.9, "gibbs_energy_of_reaction_kj_per_mol": 9.6}
{"reaction": "N#CC(CO)CO + O = NC(=O)C(CO)CO", "reaction_enthalpy_kj_per_mol": -88.8, "gibbs_energy_of_reaction_kj_per_mol": -40.5}
{"reaction": "N#CCC(Br)CO + C = C#N + CCC(Br)CO", "reaction_enthalpy_kj_per_mol": 31.2, "gibbs_energy_of_reaction_kj_per_mol": 29.6}
{"reaction": "NC(CO)CBr + C = CC(N)CBr + CO", "reaction_enthalpy_kj_per_mol": 29.3, "gibbs_energy_of_reaction_kj_per_mol": 19.6}